Proton affinities (computed, isolated molecules, 298.15 K, ±0.5 kcal/mol)

**NCCNC(=O)NC[N+](=O)[O-]**

| ion formed | atom | proton affinity (kcal/mol) |
| --- | --- | --- |
| [NH3+]CCNC(=O)NC[N+](=O)[O-] | N | 227.6 |

**CC(=O)OCC(=S)Cc1ccccc1**

| ion formed | atom | proton affinity (kcal/mol) |
| --- | --- | --- |
| CC(=O)OCC(=[SH+])Cc1ccccc1 | S | 205.1 |
| CC(=[OH+])OCC(=S)Cc1ccccc1 | O | 202.1 |
| CC(=O)[OH+]CC(=S)Cc1ccccc1 | O | 189.3 |

**COCCNC(=O)CC(F)(F)F**

| ion formed | atom | proton affinity (kcal/mol) |
| --- | --- | --- |
| COCCNC(=[OH+])CC(F)(F)F | O | 217.1 |

**NC(=O)c1ccnc(C=O)n1**

| ion formed | atom | proton affinity (kcal/mol) |
| --- | --- | --- |
| NC(=O)c1cc[nH+]c(C=O)n1 | N | 209.2 |
| NC(=O)c1ccnc(C=O)[nH+]1 | N | 208.8 |
| NC(=[OH+])c1ccnc(C=O)n1 | O | 202.8 |
| NC(=O)c1ccnc(C=[OH+])n1 | O | 192.4 |

**CNS(=O)(=O)c1cccc(F)c1**

| ion formed | atom | proton affinity (kcal/mol) |
| --- | --- | --- |
| CNS(=O)(=[OH+])c1cccc(F)c1 | O | 194.8 |

**CCC(O)(CC1CC1)OC**

| ion formed | atom | proton affinity (kcal/mol) |
| --- | --- | --- |
| CCC(O)(CC1CC1)[OH+]C | O | 205.3 |

**O=Cc1cccc(CCBr)c1**

| ion formed | atom | proton affinity (kcal/mol) |
| --- | --- | --- |
| [OH+]=Cc1cccc(CCBr)c1 | O | 201.7 |

**O=CCC(Cc1ccc(C(F)(F)F)cc1)B(O)O**

| ion formed | atom | proton affinity (kcal/mol) |
| --- | --- | --- |
| OB(O)C(CC=[OH+])Cc1ccc(C(F)(F)F)cc1 | O | 202.0 |

**CC(=O)OOC(=O)CC1CO1**

| ion formed | atom | proton affinity (kcal/mol) |
| --- | --- | --- |
| CC(=O)OOC(=[OH+])CC1CO1 | O | 202.1 |
| CC(=[OH+])OOC(=O)CC1CO1 | O | 190.4 |

**OCC1C=CCC=C1**

| ion formed | atom | proton affinity (kcal/mol) |
| --- | --- | --- |
| [OH2+]CC1C=CCC=C1 | O | 196.3 |

**CC(=O)ON=CB(O)O**

| ion formed | atom | proton affinity (kcal/mol) |
| --- | --- | --- |
| CC(=O)O[NH+]=CB(O)O | N | 209.1 |
| CC(=[OH+])ON=CB(O)O | O | 203.8 |